**Calculated conformers of FC(F)(F)Oc1ccc(CCC[C@H]2NO[C@H]3CCS[C@H]23)cn1 (isolated molecules, atoms numbered as in the SMILES, hydrogens last, machine-learned potential, ±0.004 eV)**

conformer: shape | relative energy (eV)
1: F1-C2-O5-C6 -179°; C2-O5-C6-C7 178°; C8-C9-C10-C11 -81°; C9-C10-C11-C12 -180°; C10-C11-C12-C13 -62° | 0.000
2: F1-C2-O5-C6 -179°; C2-O5-C6-C7 177°; C8-C9-C10-C11 -67°; C9-C10-C11-C12 -64°; C10-C11-C12-C13 175° | 0.006
3: F1-C2-O5-C6 177°; C2-O5-C6-C7 -175°; C8-C9-C10-C11 72°; C9-C10-C11-C12 60°; C10-C11-C12-C13 -88° | 0.025
4: F1-C2-O5-C6 -179°; C2-O5-C6-C7 177°; C8-C9-C10-C11 72°; C9-C10-C11-C12 64°; C10-C11-C12-C13 -180° | 0.028